## Acidities, calculated (isolated molecules, 298.15 K, machine-learned potential, ±0.5 kcal/mol)

### COc1ccc(Br)[nH]1

ion formed: atom, deprotonation enthalpy (kcal/mol)
- COc1ccc(Br)[n-]1: N, 343.0

### N#Cc1cccc(NC(=O)CC(F)(F)F)c1

- N#Cc1cccc([N-]C(=O)CC(F)(F)F)c1: N, 329.3
- N#Cc1cccc(NC(=O)[CH-]C(F)(F)F)c1: C, 340.4

### C=CC(C#N)N=C=O

- C=C[C-](C#N)N=C=O: C, 337.4

### CC(=O)OC([SiH3])CC(C)C

- [CH2-]C(=O)OC([SiH3])CC(C)C: C, 365.7

### COc1ccc2nc(C(C)C)[nH]c2c1

- COc1ccc2nc(C(C)C)[n-]c2c1: N, 340.9

### C=CCC(=O)OC(C)CC#N

- C=C[CH-]C(=O)OC(C)CC#N: C, 349.1